Computed electron affinities of radicals (gas phase, 298.15 K, ±0.6 kcal/mol):

radical: anion | electron affinity (kcal/mol)
CN(C)c1cccc(C(=O)[CH]C(F)(F)F)c1: CN(C)c1cccc(C(=O)[CH-]C(F)(F)F)c1 | 65.5
CN(C)c1cccc(C(=O)[CH]C(N)=O)c1: CN(C)c1cccc(C(=O)[CH-]C(N)=O)c1 | 66.4
CN(C)c1cccc(C(=O)[CH]C(=O)O)c1: CN(C)c1cccc(C(=O)[CH-]C(=O)O)c1 | 75.6
CN(C)c1cccc(C(=O)CC([NH])=O)c1: CN(C)c1cccc(C(=O)CC([NH-])=O)c1 | 76.0
CN(C)c1cccc(C(=O)CC([O])=O)c1: CN(C)c1cccc(C(=O)CC(=O)[O-])c1 | 90.2